# Reaction enthalpies from bond strengths (calculated, gas phase, 298.15 K, bond dissociation enthalpies in kJ/mol, machine-learned potential, ±1.8 kJ/mol)

O=C=CC=CCCl + [H][H] -> C=C=O + C=CCCl
Broken: C-C in O=C=CC=CCCl 452, H-H in [H][H] 435
Formed: C-H in C=C=O 443, C-H in C=CCCl 467
ΔH = 887 - 910 = -23 kJ/mol